Bonds broken and formed, calculated (gas phase, 298.15 K, bond dissociation enthalpies in kJ/mol, ±2 kJ/mol)

O=C(O)C1CCCC(Cc2ccccc2)N1 + C → CCc1ccccc1 + O=C(O)C1CCCCN1: ΔH 31.5 kJ/mol
  broken: C-C in O=C(O)C1CCCC(Cc2ccccc2)N1 303.9, C-H in C 438.0
  formed: C-C in CCc1ccccc1 324.2, C-H in O=C(O)C1CCCCN1 386.2

O=C(O)C1CCCC(Cl)N1 + OO → O=C(O)C1CCCC(O)(Cl)N1 + O: ΔH -292.1 kJ/mol
  broken: C-H in O=C(O)C1CCCC(Cl)N1 400.3, O-O in OO 209.5
  formed: C-O in O=C(O)C1CCCC(O)(Cl)N1 405.5, H-O in O 496.4